Conformers, computed (isolated molecules, atoms numbered as in the SMILES, hydrogens last, machine-learned potential, ±0.4 kJ/mol):

C=CCC(=O)[C@@H](N)O:

{"conformer": "1", "shape": "C1-C2-C3-C4 -128°; C2-C3-C4-O5 -21°; C3-C4-C6-N7 52°; C4-C6-N7-H15 -171°; C4-C6-O8-H17 1°; hydrogen bond O8-H···O5 1.98 Å", "delta_e_kj_per_mol": 0.0}
{"conformer": "2", "shape": "C1-C2-C3-C4 111°; C2-C3-C4-O5 -137°; C3-C4-C6-N7 52°; C4-C6-N7-H15 -173°; C4-C6-O8-H17 1°; hydrogen bond O8-H···O5 1.98 Å", "delta_e_kj_per_mol": 0.2}
{"conformer": "3", "shape": "C1-C2-C3-C4 128°; C2-C3-C4-O5 11°; C3-C4-C6-N7 66°; C4-C6-N7-H15 -175°; C4-C6-O8-H17 -11°; hydrogen bond O8-H···O5 2.00 Å", "delta_e_kj_per_mol": 0.3}
{"conformer": "4", "shape": "C1-C2-C3-C4 122°; C2-C3-C4-O5 52°; C3-C4-C6-N7 59°; C4-C6-N7-H15 -174°; C4-C6-O8-H17 -6°; hydrogen bond O8-H···O5 1.99 Å", "delta_e_kj_per_mol": 1.3}
{"conformer": "5", "shape": "C1-C2-C3-C4 15°; C2-C3-C4-O5 -97°; C3-C4-C6-N7 69°; C4-C6-N7-H15 -173°; C4-C6-O8-H17 -14°; hydrogen bond O8-H···O5 2.02 Å", "delta_e_kj_per_mol": 3.0}

O=C(O)C/C=N\OC(=O)C[SiH3]:

{"conformer": "1", "shape": "O1-C2-O3-H12 0°; O1-C2-C4-C5 3°; C2-C4-C5-N6 178°; C5-N6-O7-C8 -178°; N6-O7-C8-O9 -180°", "delta_e_kj_per_mol": 0.0}
{"conformer": "2", "shape": "O1-C2-O3-H12 0°; O1-C2-C4-C5 0°; C2-C4-C5-N6 178°; C5-N6-O7-C8 180°; N6-O7-C8-O9 -179°", "delta_e_kj_per_mol": 0.0}
{"conformer": "3", "shape": "O1-C2-O3-H12 0°; O1-C2-C4-C5 1°; C2-C4-C5-N6 179°; C5-N6-O7-C8 -176°; N6-O7-C8-O9 5°", "delta_e_kj_per_mol": 3.7}
{"conformer": "4", "shape": "O1-C2-O3-H12 0°; O1-C2-C4-C5 2°; C2-C4-C5-N6 178°; C5-N6-O7-C8 -179°; N6-O7-C8-O9 -179°", "delta_e_kj_per_mol": 4.4}
{"conformer": "5", "shape": "O1-C2-O3-H12 -1°; O1-C2-C4-C5 18°; C2-C4-C5-N6 69°; C5-N6-O7-C8 -170°; N6-O7-C8-O9 -177°", "delta_e_kj_per_mol": 5.6}

NS(=O)(=O)c1ccnc(OC[C@@H]2CCS[C@H](OC(F)(F)F)C2)c1:

{"conformer": "1", "shape": "H24-N1-S2-O3 -6°; N1-S2-C5-C6 84°; N8-C9-O10-C11 1°; C9-O10-C11-C12 -179°; O10-C11-C12-C13 -62°; C11 on C12 equatorial; O17 on C16 equatorial", "delta_e_kj_per_mol": 0.0}
{"conformer": "2", "shape": "H24-N1-S2-O3 -135°; N1-S2-C5-C6 85°; N8-C9-O10-C11 0°; C9-O10-C11-C12 -178°; O10-C11-C12-C13 -173°; C11 on C12 equatorial; O17 on C16 equatorial", "delta_e_kj_per_mol": 0.1}
{"conformer": "3", "shape": "H24-N1-S2-O3 -5°; N1-S2-C5-C6 84°; N8-C9-O10-C11 2°; C9-O10-C11-C12 80°; O10-C11-C12-C13 -176°; C11 on C12 equatorial; O17 on C16 equatorial", "delta_e_kj_per_mol": 0.3}
{"conformer": "4", "shape": "H24-N1-S2-O3 -7°; N1-S2-C5-C6 81°; N8-C9-O10-C11 3°; C9-O10-C11-C12 -179°; O10-C11-C12-C13 64°; C11 on C12 equatorial; O17 on C16 equatorial", "delta_e_kj_per_mol": 1.1}
{"conformer": "5", "shape": "H24-N1-S2-O3 -3°; N1-S2-C5-C6 79°; N8-C9-O10-C11 1°; C9-O10-C11-C12 177°; O10-C11-C12-C13 64°; C11 on C12 equatorial; O17 on C16 equatorial", "delta_e_kj_per_mol": 1.2}

C=CCS(=O)(=O)NCS(C)(=O)=O:

{"conformer": "1", "shape": "C1-C2-C3-S4 108°; C2-C3-S4-O5 50°; C3-S4-N7-C8 103°; S4-N7-C8-S9 103°; N7-C8-S9-C10 -71°", "delta_e_kj_per_mol": 0.0}
{"conformer": "2", "shape": "C1-C2-C3-S4 113°; C2-C3-S4-O5 -178°; C3-S4-N7-C8 -118°; S4-N7-C8-S9 -97°; N7-C8-S9-C10 67°", "delta_e_kj_per_mol": 2.1}
{"conformer": "3", "shape": "C1-C2-C3-S4 110°; C2-C3-S4-O5 49°; C3-S4-N7-C8 -89°; S4-N7-C8-S9 102°; N7-C8-S9-C10 173°", "delta_e_kj_per_mol": 2.3}
{"conformer": "4", "shape": "C1-C2-C3-S4 113°; C2-C3-S4-O5 -174°; C3-S4-N7-C8 -72°; S4-N7-C8-S9 -140°; N7-C8-S9-C10 64°", "delta_e_kj_per_mol": 3.9}
{"conformer": "5", "shape": "C1-C2-C3-S4 112°; C2-C3-S4-O5 63°; C3-S4-N7-C8 -112°; S4-N7-C8-S9 -99°; N7-C8-S9-C10 71°", "delta_e_kj_per_mol": 6.0}

C=CC/N=C/c1ccc(C)cc1:

{"conformer": "1", "shape": "C1-C2-C3-N4 -6°; C2-C3-N4-C5 118°; N4-C5-C6-C7 0°", "delta_e_kj_per_mol": 0.0}
{"conformer": "2", "shape": "C1-C2-C3-N4 -125°; C2-C3-N4-C5 119°; N4-C5-C6-C7 -180°", "delta_e_kj_per_mol": 0.4}
{"conformer": "3", "shape": "C1-C2-C3-N4 122°; C2-C3-N4-C5 117°; N4-C5-C6-C7 -179°", "delta_e_kj_per_mol": 2.6}
{"conformer": "4", "shape": "C1-C2-C3-N4 126°; C2-C3-N4-C5 118°; N4-C5-C6-C7 180°", "delta_e_kj_per_mol": 2.7}
{"conformer": "5", "shape": "C1-C2-C3-N4 0°; C2-C3-N4-C5 -180°; N4-C5-C6-C7 0°", "delta_e_kj_per_mol": 7.7}

C/N=C(/CSC)OC(F)(F)F:

{"conformer": "1", "shape": "N2-C3-C4-S5 -99°; C3-C4-S5-C6 71°; N2-C3-O7-C8 -148°; C3-O7-C8-F9 47°", "delta_e_kj_per_mol": 0.0}
{"conformer": "2", "shape": "N2-C3-C4-S5 -109°; C3-C4-S5-C6 68°; N2-C3-O7-C8 73°; C3-O7-C8-F9 120°", "delta_e_kj_per_mol": 4.3}